Enthalpies of homolysis (computed, isolated molecules, 298.15 K, from a machine-learned potential, ±0.5 kcal/mol)

OC1=CC2C=CCC1C2:

bond	radicals formed	enthalpy of homolysis (kcal/mol)
C-O	[OH] + [C]1=CC2C=CCC1C2	113.2
O-H	[O]C1=CC2C=CCC1C2 + [H]	77.1
C-H	OC1=[C]C2C=CCC1C2 + [H]	115.3
C-H	OC1=C[C]2C=CCC1C2 + [H]	103.4
C-H	OC1=CC2[C]=CCC1C2 + [H]	109.8
C-H	OC1=CC2C=[C]CC1C2 + [H]	109.0
C-H	OC1=CC2C=C[CH]C1C2 + [H]	84.5
C-H	OC1=CC2C=CC[C]1C2 + [H]	102.6
C-H	OC1=CC2[CH]C1CC=C2 + [H]	104.2

OCC1=CC2C=CCC1C2:

bond	radicals formed	enthalpy of homolysis (kcal/mol)
C-O	[OH] + [CH2]C1=CC2C=CCC1C2	77.8
C-C	[CH2]O + [C]1=CC2C=CCC1C2	102.0
O-H	[O]CC1=CC2C=CCC1C2 + [H]	105.7
C-H	O[CH]C1=CC2C=CCC1C2 + [H]	79.3
C-H	OCC1=[C]C2C=CCC1C2 + [H]	113.8
C-H	OCC1=C[C]2C=CCC1C2 + [H]	104.1
C-H	OCC1=CC2[C]=CCC1C2 + [H]	110.0
C-H	OCC1=CC2C=[C]CC1C2 + [H]	109.0
C-H	OCC1=CC2C=C[CH]C1C2 + [H]	83.8
C-H	OCC1=CC2C=CC[C]1C2 + [H]	102.8
C-H	OCC1=CC2[CH]C1CC=C2 + [H]	102.7